Enthalpies of isomers (computed, isolated molecules, 298.15 K):

**C9H10O3 (±0.01 eV)**

isomer	relative enthalpy (eV)
C#C[C@@H]1COC(=O)[C@@H]1CC(C)=O	0.000
C#C[C@@H]1COC(=O)[C@H]1CC(C)=O	0.010

**C9H17NO2S (±0.02 eV)**

isomer	relative enthalpy (eV)
CO[C@@H]1CC[C@@H](S)[C@H](NC(C)=O)C1	0.000
CC(C)(C)[C@@H]1CSC[C@H]([N+](=O)[O-])C1	2.607

**C13H19N2O4P (±0.013 eV)**

isomer	relative enthalpy (eV)
CN(C)Cc1cccc([P@@](C)[C@H](O)C(N)=O)c1C(=O)O	0.000
CN(C)Cc1cccc([P@@](C)[C@@H](O)C(N)=O)c1C(=O)O	0.183

**C6H10FN (±0.008 eV)**

isomer	relative enthalpy (eV)
C=C(C)[C@@H]1N[C@@H]1CF	0.000
C=C(C)[C@@H]1N[C@H]1CF	0.019